# Computed geometry and vibrations (gas phase, Å, at the energy minimum)

## N#CCN(C=O)COC(F)(F)F, C5H5F3N2O2

17
C5H5F3N2O2
N 1.6416 -0.2544 2.9663
C 1.5934 0.2134 1.9109
C 1.4838 0.7861 0.5644
N 0.9298 -0.1789 -0.3645
C 1.6101 -0.4462 -1.5284
O 2.6943 0.0052 -1.8012
C -0.3901 -0.6460 -0.1705
O -1.2964 0.4276 -0.5084
C -2.5503 0.2685 -0.0524
F -2.6035 0.2456 1.2825
F -3.0970 -0.8753 -0.4787
F -3.2818 1.2742 -0.4841
H 2.4701 1.0578 0.1943
H 0.8641 1.6816 0.6083
H 1.0593 -1.1374 -2.1802
H -0.5785 -1.4919 -0.8273
H -0.5490 -0.9298 0.8690

Frequencies (harmonic, cm-1): 16, 30, 49, 69, 145, 155, 197, 279, 310, 346, 368, 389, 442, 462, 582, 621, 628, 668, 738, 882, 904, 964, 1001, 1029, 1044, 1067, 1200, 1228, 1255, 1285, 1315, 1338, 1379, 1432, 1458, 1463, 1488, 1529, 1778, 2302, 3016, 3071, 3076, 3133, 3140
Zero-point energy: 3.054 eV
Entropy at 298.15 K (vibrations below 60 cm^-1 counted as 60): 454.0 J/(mol K)
Rotational constants (GHz): 1.349, 0.551, 0.440

## N#CCN(C=O)CS, C4H6N2OS

14
C4H6N2OS
N -0.6374 -3.0365 -1.2299
C -0.8519 -1.9423 -0.9270
C -1.0898 -0.5390 -0.5576
N -0.0870 -0.0560 0.3595
C -0.4539 0.6016 1.4994
O 0.3071 1.2531 2.1782
C 1.2568 0.1236 -0.1341
S 1.4564 1.5989 -1.1779
H -1.0975 0.0637 -1.4695
H -2.0706 -0.4579 -0.0920
H -1.5163 0.4661 1.7478
H 1.9243 0.1905 0.7173
H 1.5315 -0.7309 -0.7485
H 1.3283 2.4652 -0.1658

Frequencies (harmonic, cm-1): 47, 60, 108, 180, 267, 297, 332, 355, 373, 445, 510, 691, 723, 807, 888, 939, 981, 1025, 1044, 1201, 1243, 1318, 1333, 1383, 1424, 1458, 1468, 1481, 1758, 2301, 2701, 2996, 3039, 3094, 3112, 3173
Zero-point energy: 2.762 eV
Entropy at 298.15 K (vibrations below 60 cm^-1 counted as 60): 392.8 J/(mol K)
Rotational constants (GHz): 2.209, 1.209, 0.870

## N#CCN(C=O)Cc1ccc([N+](=O)[O-])cc1, C10H9N3O3

25
C10H9N3O3
N 3.6093 1.0641 -1.1573
C 3.1116 0.2874 -0.4611
C 2.4076 -0.6850 0.3855
N 1.5735 -1.5549 -0.4136
C 1.7397 -2.9041 -0.3067
O 2.5379 -3.4465 0.4245
C 0.6144 -0.9603 -1.3253
C -0.3749 -0.0767 -0.6064
C -0.4053 1.2923 -0.8563
C -1.3035 2.1146 -0.1847
C -2.1592 1.5376 0.7369
N -3.1099 2.3980 1.4558
O -3.0937 3.5925 1.2018
O -3.8560 1.8630 2.2617
C -2.1507 0.1775 1.0133
C -1.2482 -0.6257 0.3343
H 3.1226 -1.3126 0.9138
H 1.8123 -0.1339 1.1156
H 1.0538 -3.4583 -0.9628
H 0.0983 -1.7777 -1.8290
H 1.1393 -0.3785 -2.0857
H 0.2818 1.7216 -1.5731
H -1.3434 3.1777 -0.3605
H -2.8382 -0.2240 1.7406
H -1.2192 -1.6880 0.5389

Frequencies (harmonic, cm-1): 18, 25, 32, 53, 57, 120, 136, 205, 241, 278, 297, 319, 338, 348, 387, 416, 425, 496, 528, 580, 638, 656, 687, 718, 770, 819, 854, 866, 876, 884, 951, 975, 989, 999, 1008, 1027, 1035, 1122, 1133, 1197, 1205, 1228, 1249, 1302, 1327, 1344, 1374, 1386, 1392, 1425, 1449, 1462, 1482, 1497, 1536, 1590, 1652, 1658, 1756, 2298, 3001, 3044, 3054, 3099, 3125, 3182, 3188, 3235, 3236
Zero-point energy: 5.039 eV
Entropy at 298.15 K (vibrations below 60 cm^-1 counted as 60): 510.0 J/(mol K)
Rotational constants (GHz): 1.084, 0.261, 0.229

## N#Cc1ccc(CN(C=O)CB(O)O)cc1, C10H11BN2O3

27
C10H11BN2O3
N -2.1563 -4.2978 -2.5309
C -1.9321 -3.2778 -2.0306
C -1.6529 -2.0139 -1.4123
C -1.7416 -0.8407 -2.1598
C -1.4573 0.3775 -1.5576
C -1.0896 0.4378 -0.2173
C -0.7439 1.7597 0.4275
N 0.5649 1.7245 1.0462
C 0.7119 1.7626 2.3792
O 1.7675 1.5546 2.9669
C 1.7263 1.4469 0.1892
B 2.2209 -0.0662 0.2654
O 2.3457 -0.7581 -0.8986
O 2.5225 -0.6517 1.4484
C -1.0083 -0.7417 0.5234
C -1.2869 -1.9640 -0.0650
H -2.0179 -0.8897 -3.2026
H -1.5121 1.2871 -2.1407
H -1.4725 2.0074 1.2004
H -0.7709 2.5508 -0.3238
H -0.2156 2.0082 2.9134
H 1.4548 1.7260 -0.8273
H 2.5354 2.1054 0.5132
H 2.6802 -1.6460 -0.7494
H 2.4474 -0.0145 2.1762
H -0.7028 -0.7082 1.5610
H -1.2167 -2.8783 0.5057

Frequencies (harmonic, cm-1): 12, 36, 46, 76, 80, 130, 144, 191, 236, 255, 262, 317, 352, 377, 392, 406, 425, 457, 500, 547, 558, 576, 638, 650, 691, 714, 755, 801, 813, 831, 852, 855, 870, 918, 971, 991, 995, 1026, 1035, 1040, 1131, 1135, 1171, 1199, 1219, 1229, 1233, 1290, 1313, 1315, 1336, 1386, 1404, 1423, 1445, 1452, 1462, 1490, 1492, 1548, 1617, 1662, 1714, 2282, 3011, 3043, 3045, 3094, 3116, 3182, 3184, 3212, 3213, 3644, 3844
Zero-point energy: 5.664 eV
Entropy at 298.15 K (vibrations below 60 cm^-1 counted as 60): 511.1 J/(mol K)
Rotational constants (GHz): 0.995, 0.324, 0.290

## N#Cc1ccc(CN(C=O)CCCl)cc1, C11H11ClN2O

26
C11H11ClN2O
N 5.5333 -0.5895 -1.8587
C 4.4412 -0.3186 -1.5841
C 3.0881 0.0161 -1.2453
C 2.1189 0.0925 -2.2452
C 0.8099 0.4077 -1.9070
C 0.4563 0.6538 -0.5828
C -0.9681 1.0197 -0.2372
N -1.4440 0.3666 0.9639
C -1.7861 1.0712 2.0706
O -2.1970 0.5704 3.0991
C -1.5635 -1.0791 1.0072
C -2.9923 -1.5576 0.8631
Cl -3.6559 -1.1528 -0.7485
C 1.4325 0.5722 0.4101
C 2.7428 0.2557 0.0870
H 2.3917 -0.1026 -3.2718
H 0.0544 0.4550 -2.6798
H -1.6212 0.7763 -1.0753
H -1.0410 2.0961 -0.0697
H -1.6517 2.1557 1.9458
H -1.1958 -1.4245 1.9746
H -0.9372 -1.4994 0.2220
H -3.0457 -2.6378 0.9632
H -3.6321 -1.0857 1.6012
H 1.1625 0.7472 1.4430
H 3.4999 0.1913 0.8546

Frequencies (harmonic, cm-1): 16, 26, 48, 54, 99, 118, 141, 189, 239, 256, 291, 308, 354, 382, 407, 427, 479, 523, 548, 556, 650, 679, 702, 722, 754, 816, 836, 851, 858, 930, 971, 993, 997, 1011, 1027, 1040, 1063, 1129, 1182, 1197, 1218, 1231, 1237, 1247, 1308, 1311, 1334, 1353, 1392, 1404, 1425, 1446, 1460, 1482, 1489, 1494, 1548, 1616, 1661, 1744, 2282, 2989, 3048, 3057, 3096, 3100, 3118, 3171, 3184, 3186, 3211, 3211
Zero-point energy: 5.512 eV
Entropy at 298.15 K (vibrations below 60 cm^-1 counted as 60): 505.7 J/(mol K)
Rotational constants (GHz): 1.037, 0.246, 0.218

## N#Cc1ccc(CN(C=O)CCN)cc1, C11H13N3O

28
C11H13N3O
N 0.0025 -4.5542 -3.1896
C -0.1887 -3.5395 -2.6652
C -0.4209 -2.2822 -2.0146
C 0.0219 -1.1010 -2.6088
C -0.1990 0.1110 -1.9681
C -0.8551 0.1608 -0.7408
C -1.0841 1.4781 -0.0387
N -0.4452 1.5689 1.2643
C -1.1569 1.2280 2.3680
O -2.2957 0.7981 2.3506
C 0.9348 2.0049 1.3665
C 1.9358 0.9565 0.9023
N 1.7630 -0.2624 1.6812
C -1.3076 -1.0273 -0.1593
C -1.0906 -2.2436 -0.7886
H 0.5342 -1.1383 -3.5591
H 0.1485 1.0276 -2.4271
H -2.1519 1.6199 0.1252
H -0.7121 2.2958 -0.6572
H -0.5933 1.3817 3.2971
H 1.1276 2.2323 2.4141
H 1.0591 2.9234 0.7879
H 1.8425 0.8068 -0.1788
H 2.9359 1.3484 1.0891
H 2.5407 -0.8902 1.5331
H 0.9325 -0.7547 1.3759
H -1.8377 -0.9854 0.7831
H -1.4401 -3.1632 -0.3423

Frequencies (harmonic, cm-1): 26, 41, 50, 83, 96, 136, 151, 203, 235, 238, 278, 296, 340, 386, 408, 420, 428, 495, 527, 548, 571, 651, 659, 702, 756, 820, 852, 862, 864, 878, 892, 946, 975, 987, 1010, 1027, 1042, 1090, 1112, 1129, 1177, 1200, 1207, 1219, 1233, 1254, 1306, 1329, 1350, 1354, 1383, 1405, 1417, 1433, 1444, 1468, 1474, 1488, 1512, 1546, 1612, 1659, 1662, 1734, 2281, 3004, 3020, 3036, 3052, 3083, 3107, 3111, 3177, 3190, 3208, 3209, 3506, 3593
Zero-point energy: 6.240 eV
Entropy at 298.15 K (vibrations below 60 cm^-1 counted as 60): 501.4 J/(mol K)
Rotational constants (GHz): 1.105, 0.348, 0.323